**Computed reaction enthalpies from bond strengths (gas phase, 298.15 K, bond dissociation enthalpies in kJ/mol, ±2 kJ/mol)**

CCc1ccncc1N(C)C + CCl → Cc1ccncc1N(C)C + CCCl
Broken: C-C in CCc1ccncc1N(C)C 414.0, C-Cl in CCl 349.7
Formed: C-C in Cc1ccncc1N(C)C 422.0, C-Cl in CCCl 354.2
ΔH = 763.7 - 776.2 = -12.5 kJ/mol

CCc1ccncc1NC(C)=O + S → CCc1ccncc1S + CC(N)=O
Broken: C-N in CCc1ccncc1NC(C)=O 452.3, S-H in S 380.5
Formed: C-S in CCc1ccncc1S 370.1, N-H in CC(N)=O 466.9
ΔH = 832.8 - 837.0 = -4.2 kJ/mol

CCc1ccncc1O + S → CCS + Oc1cccnc1
Broken: C-C in CCc1ccncc1O 433.8, S-H in S 380.5
Formed: C-S in CCS 310.7, C-H in Oc1cccnc1 473.0
ΔH = 814.3 - 783.7 = 30.6 kJ/mol

CCc1cnccc1C + Cl → Cc1ccncc1CCCl + [H][H]
Broken: C-H in CCc1cnccc1C 423.6, Cl-H in Cl 431.1
Formed: C-Cl in Cc1ccncc1CCCl 354.2, H-H in [H][H] 435.4
ΔH = 854.7 - 789.6 = 65.1 kJ/mol

CCc1cnccc1C(=O)O + ClCl → O=C(O)c1ccncc1CCCl + Cl
Broken: C-H in CCc1cnccc1C(=O)O 426.7, Cl-Cl in ClCl 242.0
Formed: C-Cl in O=C(O)c1ccncc1CCCl 358.6, H-Cl in Cl 431.1
ΔH = 668.7 - 789.7 = -121.0 kJ/mol